## Bond dissociation enthalpy by substituent (calculated, isolated molecules, 298.15 K, ±0.5 kcal/mol)

{"substituent": "dimethylamino", "molecule": "CN(C)c1c[nH]c(Cl)n1", "product": "CN(C)C1=C[N]C(Cl)=N1 + [H]", "bond_dissociation_enthalpy_kcal_per_mol": 76.8}
{"substituent": "fluoro", "molecule": "Fc1c[nH]c(Cl)n1", "product": "FC1=C[N]C(Cl)=N1 + [H]", "bond_dissociation_enthalpy_kcal_per_mol": 88.3}
{"substituent": "benzyl", "molecule": "Clc1nc(Cc2ccccc2)c[nH]1", "product": "ClC1=NC(Cc2ccccc2)=C[N]1 + [H]", "bond_dissociation_enthalpy_kcal_per_mol": 89.5}
{"substituent": "methylsulfonyl", "molecule": "CS(=O)(=O)c1c[nH]c(Cl)n1", "product": "CS(=O)(=O)C1=C[N]C(Cl)=N1 + [H]", "bond_dissociation_enthalpy_kcal_per_mol": 93.3}
{"substituent": "cyano", "molecule": "N#Cc1c[nH]c(Cl)n1", "product": "N#CC1=C[N]C(Cl)=N1 + [H]", "bond_dissociation_enthalpy_kcal_per_mol": 94.7}

{"substituent": "dihydroxyboryl", "molecule": "CC(=O)OCC(CC=O)B(O)O", "product": "CC(=O)O[CH]C(CC=O)B(O)O + [H]", "bond_dissociation_enthalpy_kcal_per_mol": 97.5}
{"substituent": "H", "molecule": "CC(=O)OCCCC=O", "product": "CC(=O)O[CH]CCC=O + [H]", "bond_dissociation_enthalpy_kcal_per_mol": 98.6}
{"substituent": "trifluoromethoxy", "molecule": "CC(=O)OCC(CC=O)OC(F)(F)F", "product": "CC(=O)O[CH]C(CC=O)OC(F)(F)F + [H]", "bond_dissociation_enthalpy_kcal_per_mol": 98.8}
{"substituent": "2-thienyl", "molecule": "CC(=O)OCC(CC=O)c1cccs1", "product": "CC(=O)O[CH]C(CC=O)c1cccs1 + [H]", "bond_dissociation_enthalpy_kcal_per_mol": 99.6}
{"substituent": "acetamido", "molecule": "CC(=O)NC(CC=O)COC(C)=O", "product": "CC(=O)NC([CH]OC(C)=O)CC=O + [H]", "bond_dissociation_enthalpy_kcal_per_mol": 100.5}

{"substituent": "mercapto", "molecule": "SCC#CCBr", "product": "SCC#C[CH]Br + [H]", "bond_dissociation_enthalpy_kcal_per_mol": 87.8}
{"substituent": "amino", "molecule": "NCC#CCBr", "product": "NCC#C[CH]Br + [H]", "bond_dissociation_enthalpy_kcal_per_mol": 88.0}
{"substituent": "tert-butyl", "molecule": "CC(C)(C)CC#CCBr", "product": "CC(C)(C)CC#C[CH]Br + [H]", "bond_dissociation_enthalpy_kcal_per_mol": 88.0}
{"substituent": "formyl", "molecule": "O=CCC#CCBr", "product": "O=CCC#C[CH]Br + [H]", "bond_dissociation_enthalpy_kcal_per_mol": 88.3}
{"substituent": "cyano", "molecule": "N#CCC#CCBr", "product": "N#CCC#C[CH]Br + [H]", "bond_dissociation_enthalpy_kcal_per_mol": 88.7}